# Calculated proton affinities (isolated molecules, 298.15 K, ±0.5 kcal/mol)

## C=CSc1cnccn1

ion formed	atom	proton affinity (kcal/mol)
C=CSc1cncc[nH+]1	N	214.3
C=CSc1c[nH+]ccn1	N	213.4
C=C[SH+]c1cnccn1	S	191.0

## N#Cc1ccc(C=CC=NC(F)F)cc1

ion formed	atom	proton affinity (kcal/mol)
N#Cc1ccc(C=CC=[NH+]C(F)F)cc1	N	212.9
[NH+]#Cc1ccc(C=CC=NC(F)F)cc1	N	193.5

## COC(=O)CC(=O)N(C)CCc1ccccc1

ion formed	atom	proton affinity (kcal/mol)
COC(=O)CC(=[OH+])N(C)CCc1ccccc1	O	228.0

## OCC1CCCC1Cl

ion formed	atom	proton affinity (kcal/mol)
[OH2+]CC1CCCC1Cl	O	195.7